Bond lengths and angles (calculated, gas phase, atoms numbered as in the SMILES, hydrogens last)

**CC(=O)[C@@H](N)C(=O)OCC(C)C**

bond     length (Å)
C1-C2    1.499
C2=O3    1.209
C2-C4    1.536
C4-N5    1.441
C4-C6    1.530
C6=O7    1.202
C6-O8    1.340
O8-C9    1.443
C9-C10   1.517
C10-C11  1.523
C10-C12  1.524

angle        value (degrees)
C1-C2-O3     123.0
C1-C2-C4     117.6
O3-C2-C4     119.3
C2-C4-N5     109.6
C2-C4-C6     108.3
N5-C4-C6     113.2
C4-C6-O7     124.0
C4-C6-O8     111.2
O7-C6-O8     124.8
C6-O8-C9     115.9
O8-C9-C10    111.9
C9-C10-C11   111.4
C9-C10-C12   108.5
C11-C10-C12  111.3

**CC(=O)[C@@H](N)C(=O)OCC(F)(F)F**

bond     length (Å)
C1-C2    1.500
C2=O3    1.209
C2-C4    1.538
C4-N5    1.449
C4-C6    1.517
C6=O7    1.198
C6-O8    1.352
O8-C9    1.418
C9-C10   1.510
C10-F11  1.334
C10-F12  1.333
C10-F13  1.335

angle       value (degrees)
C1-C2-O3    123.6
C1-C2-C4    115.8
O3-C2-C4    120.6
C2-C4-N5    108.2
C2-C4-C6    108.4
N5-C4-C6    114.1
C4-C6-O7    125.0
C4-C6-O8    110.1
O7-C6-O8    124.9
C6-O8-C9    116.2
O8-C9-C10   109.0
C9-C10-F11  111.8
C9-C10-F12  111.7
C9-C10-F13  109.7